Calculated electron affinities of radicals (gas phase, 298.15 K, machine-learned potential, ±1.9 kJ/mol)

{"radical": "CN(CN)C(=O)[CH]N", "anion": "CN(CN)C(=O)[CH-]N", "electron_affinity_kj_per_mol": 101}
{"radical": "[NH]CC#CCC(F)(F)F", "anion": "[NH-]CC#CCC(F)(F)F", "electron_affinity_kj_per_mol": 113}
{"radical": "CN(CN)C(=O)C[NH]", "anion": "CN(CN)C(=O)C[NH-]", "electron_affinity_kj_per_mol": 144}
{"radical": "CP(C)C1C=C[N]C=C1", "anion": "CP(C)C1C=C[N-]C=C1", "electron_affinity_kj_per_mol": 147}
{"radical": "CC[C](O)C(=O)CO", "anion": "CC[C-](O)C(=O)CO", "electron_affinity_kj_per_mol": 162}
{"radical": "CN(C[NH])C(=O)CN", "anion": "CN(C[NH-])C(=O)CN", "electron_affinity_kj_per_mol": 169}
{"radical": "CCC(O)C(=O)[CH]O", "anion": "CCC(O)C(=O)[CH-]O", "electron_affinity_kj_per_mol": 178}
{"radical": "[O]CCCBr", "anion": "[O-]CCCBr", "electron_affinity_kj_per_mol": 212}
{"radical": "CN(C)C1CC([S])CO1", "anion": "CN(C)C1CC([S-])CO1", "electron_affinity_kj_per_mol": 221}
{"radical": "CCC(O)C(=O)C[O]", "anion": "CCC(O)C(=O)C[O-]", "electron_affinity_kj_per_mol": 257}
{"radical": "[C]#CN1CC1CC#C", "anion": "[C-]#CN1CC1CC#C", "electron_affinity_kj_per_mol": 257}
{"radical": "CCC([O])C(=O)CO", "anion": "CCC([O-])C(=O)CO", "electron_affinity_kj_per_mol": 286}
{"radical": "[C]#CCC1CN1C#C", "anion": "[C-]#CCC1CN1C#C", "electron_affinity_kj_per_mol": 309}
{"radical": "[C]#CCCN=[N+]=[N-]", "anion": "[C-]#CCCN=[N+]=[N-]", "electron_affinity_kj_per_mol": 311}
{"radical": "[C]#CCCC(O)(O)Br", "anion": "[C-]#CCCC(O)(O)Br", "electron_affinity_kj_per_mol": 365}